Computed enthalpies of isomers (isolated molecules, 298.15 K):

**C10H8ClF3OS (±0.7 kcal/mol)**

| isomer | enthalpy above the lowest of these (kcal/mol) |
| --- | --- |
| FC(F)(F)c1ccc(CC(=S)OCCl)cc1 | 0.9 |
| FC(F)(F)COC(=S)Cc1ccc(Cl)cc1 | 0.0 |

**C8H8NO2P (±0.2 kcal/mol)**

| isomer | enthalpy above the lowest of these (kcal/mol) |
| --- | --- |
| O=[N+]([O-])c1ccc(/C=C\P)cc1 | 1.6 |
| O=[N+]([O-])c1ccc(/C=C/P)cc1 | 0.0 |

**C11H19NO (±0.6 kcal/mol)**

| isomer | enthalpy above the lowest of these (kcal/mol) |
| --- | --- |
| C=C/C=C\[C@@H]1CCN(C)[C@H](CO)C1 | 31.0 |
| C=C[C@@H]1CC[C@@H]2CCCN[C@H]2OC1 | 22.3 |
| C=C[C@@]1(N)CC[C@@H]2CCO[C@@H]2CC1 | 17.5 |
| C1CN[C@@H]2[C@H](C1)C[C@@H]1CCOC[C@@H]12 | 9.4 |
| C1C[C@@H]2[C@H](CC[C@@H]3CNC[C@H]32)CO1 | 6.0 |
| C1C[C@@H]2[C@H]3CCOC[C@@H]3CC[C@@H]2N1 | 3.9 |
| C1CO[C@@H]2[C@@H](C1)CN[C@@H]1CCC[C@H]21 | 2.3 |
| C1CC[C@@H]2[C@@H](C1)CC[C@@H]1OCN[C@H]21 | 0.0 |